## Enthalpies of homolysis of CCC(Cl)CC(=O)O (computed, isolated molecules, 298.15 K, from a machine-learned potential, ±0.02 eV)

bond  radicals formed            enthalpy of homolysis (eV)
C-C   [CH3] + [CH2]C(Cl)CC(=O)O  3.920
C-C   [CH2]C + O=C(O)C[CH]Cl     3.842
C-Cl  CC[CH]CC(=O)O + [Cl]       3.689
C-C   CC[CH]Cl + [CH2]C(=O)O     3.657
C-C   [CH2]C(Cl)CC + O=[C]O      3.994
C-O   CCC(Cl)C[C]=O + [OH]       4.752
C-H   [CH2]CC(Cl)CC(=O)O + [H]   4.423
C-H   C[CH]C(Cl)CC(=O)O + [H]    4.256
C-H   CC[C](Cl)CC(=O)O + [H]     4.245
C-H   CCC(Cl)[CH]C(=O)O + [H]    4.129
O-H   CCC(Cl)CC([O])=O + [H]     4.794